Electron affinities of radicals, computed (isolated molecules, 298.15 K, from a machine-learned potential, ±0.02 eV):

radical            anion               electron affinity (eV)
CS[C](O)C(=O)OCN   CS[C-](O)C(=O)OCN   1.423
CCC1C[C](C=O)CO1   CCC1C[C-](C=O)CO1   1.819
[O]CCC1CCCCC1      [O-]CCC1CCCCC1      1.899
O=C(B(O)O)[C]1CC1  O=C(B(O)O)[C-]1CC1  2.218
N#CCC(=O)OCC[O]    N#CCC(=O)OCC[O-]    2.456
N#C[CH]C(=O)OCCO   N#C[CH-]C(=O)OCCO   3.145